**Calculated reaction energies (isolated molecules, 298.15 K, ±3 kJ/mol)**

{"reaction": "COC(=O)c1ccnc(C(=O)O)n1 + O[N+](=O)[O-] ⇌ COC(=O)c1nc(C(=O)O)ncc1[N+](=O)[O-] + O", "type": "nitration of the aromatic ring with nitric acid", "heat_of_reaction_kj_per_mol": -77, "gibbs_energy_of_reaction_kj_per_mol": -72}
{"reaction": "COC(=O)c1ccnc(C(=O)O)n1 + C ⇌ COC(=O)c1ccnc(C)n1 + O=CO", "type": "exchange of groups with methane", "heat_of_reaction_kj_per_mol": 8, "gibbs_energy_of_reaction_kj_per_mol": -4}
{"reaction": "COC(=O)c1ccnc(C(=O)O)n1 + O ⇌ CO + O=C(O)c1ccnc(C(=O)O)n1", "type": "hydrolysis of the C(=O)-O bond", "heat_of_reaction_kj_per_mol": 12, "gibbs_energy_of_reaction_kj_per_mol": 8}
{"reaction": "CCCNC(=O)OCC(N)=O + O ⇌ CCCNC(=O)O + NC(=O)CO", "type": "hydrolysis of the C(=O)-O bond", "heat_of_reaction_kj_per_mol": 7, "gibbs_energy_of_reaction_kj_per_mol": -4}
{"reaction": "CCCNC(=O)OCC(N)=O + ClCl ⇌ CCC(Cl)NC(=O)OCC(N)=O + Cl", "type": "chlorination of a saturated carbon", "heat_of_reaction_kj_per_mol": -128, "gibbs_energy_of_reaction_kj_per_mol": -123}
{"reaction": "CCCNC(=O)OCC(N)=O + C ⇌ CCC + CNC(=O)OCC(N)=O", "type": "exchange of groups with methane", "heat_of_reaction_kj_per_mol": 21, "gibbs_energy_of_reaction_kj_per_mol": 11}
{"reaction": "CCCNC(=O)OCC(N)=O + C ⇌ CC(N)=O + CCCNC(=O)OC", "type": "exchange of groups with methane", "heat_of_reaction_kj_per_mol": 18, "gibbs_energy_of_reaction_kj_per_mol": -1}